# Proton affinities (computed, gas phase, 298.15 K, machine-learned potential, ±0.5 kcal/mol)

## O=CNC(=O)C1CSCCCc2nccnc21

ion formed: atom | proton affinity (kcal/mol)
O=CNC(=O)C1CSCCCc2ncc[nH+]c21: N | 221.4
O=CNC(=O)C1CSCCCc2[nH+]ccnc21: N | 219.8
O=C(NC=[OH+])C1CSCCCc2nccnc21: O | 205.9
O=CNC(=O)C1C[SH+]CCCc2nccnc21: S | 198.8

## O=CNCc1cnns1

O=CNCc1c[nH+]ns1: N | 215.6
O=CNCc1cn[nH+]s1: N | 212.9
[OH+]=CNCc1cnns1: O | 197.8

## O=CNNc1nnc[nH]1

O=CNNc1n[nH+]c[nH]1: N | 224.8
O=CNNc1[nH]cn[nH+]1: N | 224.0
[OH+]=CNNc1nnc[nH]1: O | 202.4
O=CN[NH2+]c1nnc[nH]1: N | 192.6

## O=CNNc1nnon1

[OH+]=CNNc1nnon1: O | 192.8
O=CNNc1nno[nH+]1: N | 189.1
O=CNNc1non[nH+]1: N | 186.5
O=CN[NH2+]c1nnon1: N | 180.0
O=CNNc1n[nH+]on1: N | 174.6